Molecules relaxed and distorted: calculated positions (Å); atoms in the order of the SMILES, hydrogens last

## O=C([SiH3])CCC(=O)CF

Relaxed:
Positions:
O1 0.222 1.398 -0.966
C2 0.200 0.253 -1.380
Si3 -0.154 -0.027 -3.246
C4 0.475 -0.918 -0.458
C5 0.668 -0.475 0.977
C6 -0.618 0.058 1.556
O7 -1.703 -0.145 1.061
C8 -0.536 0.892 2.816
F9 0.694 0.767 3.431
H10 -1.244 0.876 -3.640
H11 1.082 0.299 -3.982
H12 -0.519 -1.434 -3.501
H13 -0.358 -1.616 -0.549
H14 1.360 -1.438 -0.837
H15 0.995 -1.304 1.609
H16 1.433 0.296 1.060
H17 -1.314 0.580 3.508
H18 -0.686 1.938 2.543

9.014 eV higher:
Positions:
O1 0.249 1.309 -1.050
C2 0.119 0.286 -1.462
Si3 -0.021 0.116 -3.163
C4 0.314 -0.768 -0.467
C5 0.696 -0.454 0.968
C6 -0.535 -0.097 1.561
O7 -1.785 -0.201 1.114
C8 -0.250 0.815 2.814
F9 0.635 0.936 3.491
H10 -1.214 0.804 -3.567
H11 0.986 0.389 -3.985
H12 -0.604 -1.340 -3.385
H13 -0.384 -1.737 -0.706
H14 1.434 -1.433 -0.876
H15 1.176 -1.216 1.532
H16 1.262 0.167 1.164
H17 -1.408 0.584 3.573
H18 -0.722 1.935 2.436

## COC(=N)CCC(=O)O

Relaxed:
Positions:
C1 1.969 -1.081 -1.869
O2 0.985 -0.089 -1.579
C3 0.921 0.291 -0.286
N4 1.700 -0.202 0.585
C5 -0.189 1.287 -0.087
C6 -1.521 0.588 0.160
C7 -1.594 -0.034 1.528
O8 -0.861 0.212 2.451
O9 -2.620 -0.899 1.626
H10 1.886 -1.270 -2.933
H11 2.961 -0.716 -1.615
H12 1.777 -1.986 -1.297
H13 1.475 0.184 1.495
H14 0.049 1.924 0.761
H15 -0.267 1.903 -0.980
H16 -2.346 1.301 0.096
H17 -1.715 -0.180 -0.589
H18 -2.611 -1.231 2.533

1.553 eV higher:
Positions:
C1 2.017 -1.115 -1.806
O2 0.991 -0.071 -1.597
C3 0.916 0.198 -0.287
N4 1.686 -0.204 0.556
C5 -0.187 1.336 -0.163
C6 -1.587 0.580 0.159
C7 -1.660 0.012 1.526
O8 -0.860 0.159 2.448
O9 -2.671 -0.866 1.494
H10 1.850 -1.257 -2.924
H11 2.937 -0.688 -1.616
H12 1.760 -2.000 -1.293
H13 1.507 0.176 1.521
H14 0.003 1.965 0.795
H15 -0.197 1.907 -0.989
H16 -2.379 1.363 0.111
H17 -1.748 -0.199 -0.589
H18 -2.638 -1.181 2.555

## C=C(C)C[C@@](N)(O)P(C)C

Relaxed:
Positions:
C1 -2.544 1.425 -0.060
C2 -1.224 1.576 -0.206
C3 -0.634 2.747 -0.935
C4 -0.266 0.564 0.377
C5 0.203 -0.492 -0.624
N6 -0.934 -1.180 -1.168
O7 0.986 0.216 -1.602
P8 1.325 -1.826 0.067
C9 0.332 -2.506 1.449
C10 2.549 -0.826 0.996
H11 -2.954 0.584 0.483
H12 -3.240 2.142 -0.474
H13 -0.012 2.410 -1.762
H14 -1.413 3.406 -1.311
H15 0.010 3.321 -0.265
H16 -0.755 0.047 1.202
H17 0.614 1.078 0.763
H18 -1.594 -0.523 -1.569
H19 -0.657 -1.848 -1.875
H20 1.365 -0.439 -2.196
H21 0.910 -3.285 1.944
H22 0.065 -1.748 2.186
H23 -0.576 -2.951 1.046
H24 2.102 -0.284 1.829
H25 3.023 -0.117 0.318
H26 3.318 -1.492 1.385

0.161 eV higher:
Positions:
C1 -2.544 1.425 -0.060
C2 -1.224 1.576 -0.206
C3 -0.634 2.747 -0.935
C4 -0.266 0.564 0.377
C5 0.203 -0.492 -0.624
N6 -0.934 -1.180 -1.168
O7 0.986 0.216 -1.602
P8 1.325 -1.826 0.067
C9 0.332 -2.506 1.449
C10 2.549 -0.826 0.996
H11 -2.954 0.584 0.483
H12 -3.240 2.142 -0.474
H13 -0.012 2.410 -1.762
H14 -1.413 3.406 -1.311
H15 0.010 3.321 -0.265
H16 -0.803 -0.004 1.284
H17 0.614 1.078 0.763
H18 -1.594 -0.523 -1.569
H19 -0.657 -1.848 -1.875
H20 1.365 -0.439 -2.196
H21 0.910 -3.285 1.944
H22 0.065 -1.748 2.186
H23 -0.576 -2.951 1.046
H24 2.102 -0.284 1.829
H25 3.023 -0.117 0.318
H26 3.318 -1.492 1.385

## COC(=O)/C=C\N(C)C[Si](C)(C)C

6.825 eV higher:
Positions:
C1 0.828 4.309 -0.881
O2 -0.347 3.860 -0.661
C3 -0.421 2.368 -0.356
O4 0.759 1.629 -0.352
C5 -1.787 2.009 -0.090
C6 -2.200 0.623 0.055
N7 -1.774 -0.534 -0.144
C8 -2.449 -1.630 0.475
C9 -0.526 -0.926 -0.876
Si10 0.957 -1.287 0.162
C11 0.886 -0.576 1.877
C12 0.944 -3.073 0.471
C13 2.452 -0.992 -0.749
H14 1.395 3.917 -1.674
H15 1.494 4.156 -0.049
H16 0.751 5.344 -1.117
H17 -2.351 2.586 0.112
H18 -3.075 0.590 0.696
H19 -3.379 -1.274 0.802
H20 -2.518 -2.419 -0.371
H21 -1.977 -2.222 1.178
H22 -0.406 0.140 -1.477
H23 -0.704 -1.797 -1.515
H24 0.990 0.549 1.765
H25 1.751 -0.983 2.313
H26 -0.003 -0.903 2.294
H27 -0.074 -3.575 0.881
H28 1.020 -3.878 -0.538
H29 1.819 -3.529 1.055
H30 2.605 -1.311 -1.742
H31 3.369 -1.187 -0.167
H32 2.652 0.320 -0.915

Relaxed:
Positions:
C1 0.856 4.269 -0.920
O2 -0.428 3.707 -0.662
C3 -0.416 2.377 -0.401
O4 0.625 1.744 -0.402
C5 -1.753 1.922 -0.084
C6 -2.235 0.662 0.138
N7 -1.749 -0.567 -0.098
C8 -2.452 -1.719 0.425
C9 -0.550 -0.862 -0.872
Si10 0.974 -1.355 0.161
C11 0.885 -0.560 1.845
C12 0.956 -3.220 0.371
C13 2.514 -0.879 -0.772
H14 1.310 3.805 -1.792
H15 1.515 4.129 -0.066
H16 0.683 5.324 -1.099
H17 -2.465 2.716 0.084
H18 -3.232 0.628 0.562
H19 -3.417 -1.415 0.822
H20 -2.607 -2.451 -0.369
H21 -1.887 -2.200 1.226
H22 -0.308 0.008 -1.474
H23 -0.807 -1.676 -1.558
H24 0.951 0.523 1.756
H25 1.704 -0.911 2.475
H26 -0.050 -0.805 2.352
H27 0.069 -3.570 0.901
H28 0.986 -3.726 -0.596
H29 1.828 -3.550 0.939
H30 2.534 -1.346 -1.758
H31 3.407 -1.204 -0.236
H32 2.557 0.201 -0.901

## C=CC[C@@H]1NC(=O)[C@@H]1C#CC

1.312 eV higher:
Positions:
C1 2.215 1.149 2.348
C2 2.260 0.868 1.042
C3 1.190 0.193 0.273
C4 0.464 1.114 -0.658
N5 -0.453 2.044 0.055
C6 -1.577 1.538 -0.389
O7 -2.730 1.917 -0.074
C8 -0.815 0.511 -1.363
C9 -1.131 -0.834 -1.155
C10 -1.442 -1.981 -1.014
C11 -1.781 -3.385 -0.700
H12 2.959 1.713 2.853
H13 1.302 0.588 2.884
H14 3.080 1.355 0.480
H15 1.663 -0.548 -0.382
H16 0.536 -0.358 0.912
H17 1.209 1.668 -1.354
H18 -0.114 2.750 0.809
H19 -0.997 0.958 -2.384
H20 -2.797 -3.521 -0.416
H21 -1.728 -3.929 -1.779
H22 -1.083 -3.917 -0.047

Relaxed:
Positions:
C1 2.182 1.089 2.360
C2 2.243 0.925 1.039
C3 1.218 0.185 0.238
C4 0.445 1.137 -0.657
N5 -0.403 2.087 0.064
C6 -1.596 1.586 -0.375
O7 -2.740 1.843 -0.124
C8 -0.863 0.587 -1.313
C9 -1.175 -0.818 -1.146
C10 -1.444 -1.983 -0.984
C11 -1.786 -3.389 -0.793
H12 2.935 1.650 2.895
H13 1.379 0.653 2.940
H14 3.063 1.373 0.488
H15 1.693 -0.570 -0.392
H16 0.520 -0.329 0.899
H17 1.111 1.627 -1.369
H18 -0.191 2.729 0.810
H19 -0.963 0.894 -2.354
H20 -2.805 -3.485 -0.423
H21 -1.711 -3.936 -1.731
H22 -1.116 -3.853 -0.072

## CC(=O)O[C@@H]([SiH3])CO

Relaxed:
Positions:
C1 -2.704 -0.450 -0.502
C2 -1.275 -0.007 -0.542
O3 -0.848 0.898 -1.219
O4 -0.494 -0.759 0.244
C5 0.921 -0.409 0.277
Si6 1.690 0.191 -1.360
C7 1.135 0.578 1.405
O8 0.765 0.053 2.666
H9 -2.809 -1.334 -1.129
H10 -2.997 -0.718 0.509
H11 -3.335 0.340 -0.891
H12 1.397 -1.351 0.550
H13 1.092 -0.478 -2.525
H14 1.721 1.654 -1.488
H15 3.095 -0.270 -1.249
H16 0.590 1.501 1.188
H17 2.195 0.821 1.473
H18 -0.139 -0.262 2.592

1.067 eV higher:
Positions:
C1 -2.704 -0.450 -0.502
C2 -1.275 -0.007 -0.542
O3 -0.848 0.898 -1.219
O4 -0.494 -0.759 0.244
C5 0.921 -0.409 0.277
Si6 1.684 -0.102 -1.335
C7 1.135 0.578 1.405
O8 0.765 0.053 2.666
H9 -2.809 -1.334 -1.129
H10 -2.997 -0.718 0.509
H11 -3.335 0.340 -0.891
H12 1.397 -1.351 0.550
H13 1.092 -0.478 -2.525
H14 1.721 1.654 -1.488
H15 3.095 -0.270 -1.249
H16 0.590 1.501 1.188
H17 2.195 0.821 1.473
H18 -0.139 -0.262 2.592

## N#C[C@@H](CCO)[N+](=O)[O-]

0.297 eV higher:
Positions:
N1 1.425 -1.966 -1.446
C2 1.076 -1.317 -0.556
C3 0.613 -0.417 0.498
C4 -0.780 0.143 0.204
C5 -0.681 0.904 -1.063
O6 0.190 1.971 -0.924
N7 0.543 -1.155 1.812
O8 0.246 -2.334 1.786
O9 0.737 -0.479 2.807
H10 1.323 0.391 0.640
H11 -1.059 0.782 1.041
H12 -1.490 -0.679 0.129
H13 -1.778 1.364 -1.234
H14 -0.538 0.302 -1.926
H15 0.274 2.447 -1.751

Relaxed:
Positions:
N1 1.425 -1.966 -1.446
C2 1.076 -1.317 -0.556
C3 0.613 -0.417 0.498
C4 -0.780 0.143 0.204
C5 -0.781 0.947 -1.078
O6 0.190 1.971 -0.924
N7 0.543 -1.155 1.812
O8 0.246 -2.334 1.786
O9 0.737 -0.479 2.807
H10 1.323 0.391 0.640
H11 -1.059 0.782 1.041
H12 -1.490 -0.679 0.129
H13 -1.778 1.364 -1.234
H14 -0.538 0.302 -1.926
H15 0.274 2.447 -1.751